## Calculated dissociation curves (isolated molecules, molecules kept rigid in the shapes that they have in contact, zero with the same shapes far apart, machine-learned potential, ±0.1 kcal/mol)

### FCCC(F)F and CC(N)=O, C···O

distance (Å)  energy (kcal/mol)
2.74          -2.8
2.94          -4.9
3.14          -5.4
3.34          -5.2
3.54          -4.6
3.84          -3.7
4.14          -2.9
4.64          -1.9
5.14          -1.3
6.14          -0.7
7.14          -0.4
9.14          -0.2

### C[C@@H](CCl)N=O and CC(N)=O, N···C

distance (Å)  energy (kcal/mol)
2.79          -3.7
2.99          -5.9
3.19          -6.5
3.39          -6.2
3.59          -5.5
3.89          -4.5
4.19          -3.6
4.69          -2.4
5.19          -1.7
6.19          -0.9
7.19          -0.5
9.19          -0.2

### OCC=S and CNC, H···N

distance (Å)  energy (kcal/mol)
1.42          -3.4
1.62          -9.3
1.82          -10.6
2.02          -9.9
2.22          -8.5
2.52          -6.4
2.82          -4.6
3.32          -2.6
3.82          -1.5
4.82          -0.6
5.82          -0.3
7.82          -0.1